## Calculated reaction enthalpies from bond strengths (gas phase, 298.15 K, bond dissociation enthalpies in kJ/mol, ±2 kJ/mol)

CSc1cccc(NCBr)c1 + Br → CBr + Sc1cccc(NCBr)c1; broken C-S in CSc1cccc(NCBr)c1 282, Br-H in Br 365; formed C-Br in CBr 294, S-H in Sc1cccc(NCBr)c1 338; ΔH 647 - 632 = 15 kJ/mol

CS(=O)(=O)c1cocc1C=O + N → NC=O + CS(=O)(=O)c1ccoc1; broken C-C in CS(=O)(=O)c1cocc1C=O 443, N-H in N 449; formed C-N in NC=O 416, C-H in CS(=O)(=O)c1ccoc1 509; ΔH 892 - 925 = -33 kJ/mol